**Calculated bonds broken and formed (isolated molecules, 298.15 K, bond dissociation enthalpies in kJ/mol, ±2 kJ/mol)**

CC(=O)Nc1ccc(C(C)(C)C)s1 + F → CF + CC(=O)Nc1ccc(C(C)C)s1
Broken: C-C in CC(=O)Nc1ccc(C(C)(C)C)s1 303.4, F-H in F 570.3
Formed: C-F in CF 461.5, C-H in CC(=O)Nc1ccc(C(C)C)s1 344.2
ΔH = 873.7 - 805.7 = 68.0 kJ/mol